Bond lengths and angles (computed, gas phase, atoms numbered as in the SMILES, hydrogens last)

COc1ccc(CC(=O)O[C@@H](C)CCO)cc1

bond: length (Å)
C1-O2: 1.414
O2-C3: 1.358
C3:C4: 1.396
C4:C5: 1.383
C5:C6: 1.397
C6-C7: 1.510
C7-C8: 1.508
C8=O9: 1.211
C8-O10: 1.334
O10-C11: 1.453
C11-C12: 1.511
C11-C13: 1.517
C13-C14: 1.522
C14-O15: 1.414
C6:C16: 1.389
C16:C17: 1.394
C17:C3: 1.392

angle: value (degrees)
C1-O2-C3: 116.9
O2-C3-C4: 115.7
O2-C3-C17: 124.5
C4-C3-C17: 119.8
C3-C4-C5: 120.0
C4-C5-C6: 120.9
C5-C6-C7: 120.9
C5-C6-C16: 118.5
C7-C6-C16: 120.5
C6-C7-C8: 108.0
C7-C8-O9: 124.0
C7-C8-O10: 111.1
O9-C8-O10: 124.8
C8-O10-C11: 117.8

CS[C@@](N)(C#N)CS

bond: length (Å)
C1-S2: 1.801
S2-C3: 1.821
C3-N4: 1.450
C3-C5: 1.473
C5#N6: 1.157
C3-C7: 1.542
C7-S8: 1.807

angle: value (degrees)
C1-S2-C3: 100.0
S2-C3-N4: 109.8
S2-C3-C5: 109.1
S2-C3-C7: 105.4
N4-C3-C5: 108.3
N4-C3-C7: 115.6
C5-C3-C7: 108.5
C3-C5-N6: 178.4
C3-C7-S8: 113.6

NC(=O)c1c(C(=O)Oc2ccco2)ncc(C(=O)O)c1C/C=N/O

bond: length (Å)
N1-C2: 1.348
C2=O3: 1.216
C2-C4: 1.507
C4:C5: 1.398
C5-C6: 1.501
C6=O7: 1.198
C6-O8: 1.346
O8-C9: 1.358
C9:C10: 1.355
C10:C11: 1.437
C11:C12: 1.351
C12:O13: 1.368
C5:N14: 1.329
N14:C15: 1.331
C15:C16: 1.394
C16-C17: 1.485
C17=O18: 1.207
C17-O19: 1.346
C16:C20: 1.406
C20-C21: 1.508
C21-C22: 1.503
C22=N23: 1.272
N23-O24: 1.400
C20:C4: 1.395
O13:C9: 1.344

angle: value (degrees)
N1-C2-O3: 124.5
N1-C2-C4: 115.3
O3-C2-C4: 120.2
C2-C4-C5: 118.2
C2-C4-C20: 122.8
C5-C4-C20: 118.8
C4-C5-C6: 119.5
C4-C5-N14: 124.4
C6-C5-N14: 115.9
C5-C6-O7: 123.6
C5-C6-O8: 110.6
O7-C6-O8: 125.8
C6-O8-C9: 119.3
O8-C9-C10: 136.7

O=C(Br)CCC(=O)C(F)F

bond: length (Å)
O1=C2: 1.182
C2-Br3: 1.957
C2-C4: 1.504
C4-C5: 1.516
C5-C6: 1.507
C6=O7: 1.206
C6-C8: 1.528
C8-F9: 1.352
C8-F10: 1.357

angle: value (degrees)
O1-C2-Br3: 120.8
O1-C2-C4: 127.2
Br3-C2-C4: 112.1
C2-C4-C5: 111.3
C4-C5-C6: 111.7
C5-C6-O7: 124.1
C5-C6-C8: 116.6
O7-C6-C8: 119.3
C6-C8-F9: 109.5
C6-C8-F10: 108.8
F9-C8-F10: 107.5

CN(C)COC(=O)[C@@H](N)C(=O)O

bond: length (Å)
C1-N2: 1.456
N2-C3: 1.456
N2-C4: 1.402
C4-O5: 1.489
O5-C6: 1.321
C6=O7: 1.208
C6-C8: 1.522
C8-N9: 1.454
C8-C10: 1.545
C10=O11: 1.200
C10-O12: 1.329

angle: value (degrees)
C1-N2-C3: 111.8
C1-N2-C4: 113.9
C3-N2-C4: 114.6
N2-C4-O5: 113.2
C4-O5-C6: 117.1
O5-C6-O7: 126.6
O5-C6-C8: 111.8
O7-C6-C8: 121.6
C6-C8-N9: 112.4
C6-C8-C10: 108.4
N9-C8-C10: 109.9
C8-C10-O11: 123.3
C8-C10-O12: 113.0
O11-C10-O12: 123.7

NCc1cc(C(F)(F)F)c(B(O)O)c2ncoc12

bond: length (Å)
N1-C2: 1.463
C2-C3: 1.500
C3:C4: 1.389
C4:C5: 1.404
C5-C6: 1.507
C6-F7: 1.353
C6-F8: 1.332
C6-F9: 1.336
C5:C10: 1.407
C10-B11: 1.607
B11-O12: 1.354
B11-O13: 1.352
C10:C14: 1.403
C14:N15: 1.404
N15:C16: 1.283
C16:O17: 1.359
O17:C18: 1.371
C18:C3: 1.382
C18:C14: 1.388

angle: value (degrees)
N1-C2-C3: 110.5
C2-C3-C4: 123.6
C2-C3-C18: 122.9
C4-C3-C18: 113.4
C3-C4-C5: 122.9
C4-C5-C6: 116.1
C4-C5-C10: 123.5
C6-C5-C10: 120.4
C5-C6-F7: 111.9
C5-C6-F8: 112.9
C5-C6-F9: 112.0
F7-C6-F8: 106.1
F7-C6-F9: 106.4
F8-C6-F9: 107.1